## Computed electron affinities of radicals (isolated molecules, 298.15 K, from a machine-learned potential, ±0.5 kcal/mol)

radical	anion	electron affinity (kcal/mol)
[C-]#[N+]CC[O]	[C-]#[N+]CC[O-]	58.0
CN([O])c1nnns1	CN([O-])c1nnns1	52.7
COc1ccc(C=NC(=O)[CH]C#N)cc1	COc1ccc(C=NC(=O)[CH-]C#N)cc1	69.4
[CH2]C(=O)Nc1cnc(C#N)cn1	[CH2-]C(=O)Nc1cnc(C#N)cn1	62.8
CC(=O)[N]c1cnc(C#N)cn1	CC(=O)[N-]c1cnc(C#N)cn1	84.4
[O]OCC(F)(F)F	[O-]OCC(F)(F)F	43.1
C=CC(SC=C[S])C(C)C	C=CC(SC=C[S-])C(C)C	53.5
[NH]C1CCN(S)CC1	[NH-]C1CCN(S)CC1	24.9
NC1CCN([S])CC1	NC1CCN([S-])CC1	31.8
O=C([CH]c1ccc([N+](=O)[O-])cc1)OO[N+](=O)[O-]	O=C([CH-]c1ccc([N+](=O)[O-])cc1)OO[N+](=O)[O-]	77.1
Cc1nnc(CCOC2=NC=C[N]2)c2cc[nH]c12	Cc1nnc(CCOc2ncc[n-]2)c2cc[nH]c12	58.2
CC([NH])c1nn[nH]n1	CC([NH-])c1nn[nH]n1	28.1
CC(N)C1=N[N]N=N1	CC(N)c1nn[n-]n1	92.6
[CH2]C(=O)c1cnc(C(=O)O)nc1	[CH2-]C(=O)c1cnc(C(=O)O)nc1	68.1
CC(=O)c1cnc(C([O])=O)nc1	CC(=O)c1cnc(C(=O)[O-])nc1	89.7